## Acidities of COCCN(C)C(=O)C[Si](C)(C)C (calculated, isolated molecules, 298.15 K, ±0.6 kcal/mol)

ion formed	atom	deprotonation enthalpy (kcal/mol)
COCCN(C)C(=O)[CH-][Si](C)(C)C	C	363.2